# Bonds broken and formed, calculated (isolated molecules, 298.15 K, bond dissociation enthalpies in kJ/mol, from a machine-learned potential, ±1.9 kJ/mol)

ClC1CN1 + ClCl → ClC1(Cl)CN1 + Cl: ΔH -109 kJ/mol
  broken: C-H in ClC1CN1 430, Cl-Cl in ClCl 242
  formed: C-Cl in ClC1(Cl)CN1 350, H-Cl in Cl 431

O=C(O)C1CN1 + CCl → C + O=C(O)C1NC1Cl: ΔH -18 kJ/mol
  broken: H-C in O=C(O)C1CN1 440, C-Cl in CCl 350
  formed: H-C in C 438, C-Cl in O=C(O)C1NC1Cl 370

O=CC1CN1 + N → NN1CC1C=O + [H][H]: ΔH 158 kJ/mol
  broken: N-H in O=CC1CN1 404, N-H in N 449
  formed: N-N in NN1CC1C=O 260, H-H in [H][H] 435

O=[N+]([O-])C1CN1 + CCl → C + O=[N+]([O-])C1CN1Cl: ΔH 96 kJ/mol
  broken: H-N in O=[N+]([O-])C1CN1 414, C-Cl in CCl 350
  formed: H-C in C 438, N-Cl in O=[N+]([O-])C1CN1Cl 230

c1cc(C2CN2)ccn1 + CCl → C + Clc1cc(C2CN2)ccn1: ΔH -29 kJ/mol
  broken: H-C in c1cc(C2CN2)ccn1 449, C-Cl in CCl 350
  formed: H-C in C 438, C-Cl in Clc1cc(C2CN2)ccn1 390